Heats of reaction, computed (gas phase, 298.15 K, ±0.6 kcal/mol):

reaction: type | reaction enthalpy (kcal/mol)
CC(C)c1nccs1 + ClCl -> CC(C)(Cl)c1nccs1 + Cl: chlorination of a saturated carbon | -30.4
CC(C)c1nccs1 + ClCl -> CC(CCl)c1nccs1 + Cl: chlorination of a saturated carbon | -28.5